**Bond dissociation enthalpy by substituent, calculated (gas phase, 298.15 K, ±0.5 kcal/mol)**

substituent,molecule,product,bond dissociation enthalpy (kcal/mol)
hydroxymethyl,CC(CO)CCCO,[CH2]C(CO)CCCO + [H],101.2
dimethylamino,CC(CCCO)N(C)C,[CH2]C(CCCO)N(C)C + [H],104.1
phosphonooxy,CC(CCCO)OP(=O)(O)O,[CH2]C(CCCO)OP(=O)(O)O + [H],103.6
acetyl,CC(=O)C(C)CCCO,[CH2]C(CCCO)C(C)=O + [H],102.7
mercapto,CC(S)CCCO,[CH2]C(S)CCCO + [H],101.2
isopropyl,CC(C)C(C)CCCO,[CH2]C(CCCO)C(C)C + [H],100.5
amino,CC(N)CCCO,[CH2]C(N)CCCO + [H],102.1
carbamoyl,CC(CCCO)C(N)=O,[CH2]C(CCCO)C(N)=O + [H],102.9

substituent,molecule,product,bond dissociation enthalpy (kcal/mol)
trifluoromethyl,CC(C)(CCl)C(F)(F)F,[CH3] + C[C](CCl)C(F)(F)F,88.9
dimethylamino,CN(C)C(C)(C)CCl,C[C](CCl)N(C)C + [CH3],75.2
methoxy,COC(C)(C)CCl,CO[C](C)CCl + [CH3],81.9
tert-butyl,CC(C)(C)C(C)(C)CCl,C[C](CCl)C(C)(C)C + [CH3],81.3
benzyl,CC(C)(CCl)Cc1ccccc1,[CH3] + C[C](CCl)Cc1ccccc1,86.0
methyl,CC(C)(C)CCl,[CH3] + C[C](C)CCl,85.6
acetoxy,CC(=O)OC(C)(C)CCl,C[C](CCl)OC(C)=O + [CH3],87.3
mercapto,CC(C)(S)CCl,[CH3] + C[C](S)CCl,82.7

substituent,molecule,product,bond dissociation enthalpy (kcal/mol)
tert-butyl,CC(C)(C)C(CO)OP(=O)(O)O,CC(C)(C)[CH]OP(=O)(O)O + [CH2]O,90.6
4-methoxyphenyl,COc1ccc(C(CO)OP(=O)(O)O)cc1,COc1ccc([CH]OP(=O)(O)O)cc1 + [CH2]O,80.2
aminomethyl,NCC(CO)OP(=O)(O)O,NC[CH]OP(=O)(O)O + [CH2]O,88.5
acetyl,CC(=O)C(CO)OP(=O)(O)O,CC(=O)[CH]OP(=O)(O)O + [CH2]O,80.9
trimethylsilyl,C[Si](C)(C)C(CO)OP(=O)(O)O,C[Si](C)(C)[CH]OP(=O)(O)O + [CH2]O,86.5
4-methylphenyl,Cc1ccc(C(CO)OP(=O)(O)O)cc1,Cc1ccc([CH]OP(=O)(O)O)cc1 + [CH2]O,79.2
vinyl,C=CC(CO)OP(=O)(O)O,C=C[CH]OP(=O)(O)O + [CH2]O,74.6
propargyl,C#CCC(CO)OP(=O)(O)O,C#CC[CH]OP(=O)(O)O + [CH2]O,90.4